## Computed conformers (isolated molecules, atoms numbered as in the SMILES, hydrogens last, ±0.4 kJ/mol)

### C#CC[C@H](Br)C[Si](C)(C)C

| conformer | shape | relative energy (kJ/mol) |
| --- | --- | --- |
| 1 | C2-C3-C4-Br5 -174°; C3-C4-C6-Si7 -175°; C4-C6-Si7-C8 151° | 0.0 |
| 2 | C2-C3-C4-Br5 71°; C3-C4-C6-Si7 -62°; C4-C6-Si7-C8 -161° | 2.8 |
| 3 | C2-C3-C4-Br5 67°; C3-C4-C6-Si7 -175°; C4-C6-Si7-C8 -89° | 4.0 |
| 4 | C2-C3-C4-Br5 -175°; C3-C4-C6-Si7 50°; C4-C6-Si7-C8 46° | 6.2 |
| 5 | C2-C3-C4-Br5 -67°; C3-C4-C6-Si7 -80°; C4-C6-Si7-C8 60° | 7.4 |

### C#CC[C@H](Br)Cc1ccc(Cl)cc1

| conformer | shape | relative energy (kJ/mol) |
| --- | --- | --- |
| 1 | C2-C3-C4-Br5 -174°; C3-C4-C6-C7 56°; C4-C6-C7-C8 92° | 0.0 |
| 2 | C2-C3-C4-Br5 68°; C3-C4-C6-C7 -62°; C4-C6-C7-C8 -78° | 0.9 |
| 3 | C2-C3-C4-Br5 -173°; C3-C4-C6-C7 -171°; C4-C6-C7-C8 -101° | 1.7 |
| 4 | C2-C3-C4-Br5 -65°; C3-C4-C6-C7 -65°; C4-C6-C7-C8 107° | 5.9 |
| 5 | C2-C3-C4-Br5 68°; C3-C4-C6-C7 -171°; C4-C6-C7-C8 -99° | 6.0 |

### C#CC[C@H](Br)Cc1ccccc1

| conformer | shape | relative energy (kJ/mol) |
| --- | --- | --- |
| 1 | C2-C3-C4-Br5 67°; C3-C4-C6-C7 -62°; C4-C6-C7-C8 101° | 0.0 |
| 2 | C2-C3-C4-Br5 -173°; C3-C4-C6-C7 -171°; C4-C6-C7-C8 -101° | 1.5 |
| 3 | C2-C3-C4-Br5 -66°; C3-C4-C6-C7 -65°; C4-C6-C7-C8 108° | 4.3 |
| 4 | C2-C3-C4-Br5 68°; C3-C4-C6-C7 -172°; C4-C6-C7-C8 76° | 5.7 |
| 5 | C2-C3-C4-Br5 -65°; C3-C4-C6-C7 -173°; C4-C6-C7-C8 -104° | 7.2 |

### C#CC[C@H](Br)Cc1cccs1

| conformer | shape | relative energy (kJ/mol) |
| --- | --- | --- |
| 1 | C2-C3-C4-Br5 68°; C3-C4-C6-C7 -60°; C4-C6-C7-C8 100° | 0.0 |
| 2 | C2-C3-C4-Br5 -175°; C3-C4-C6-C7 53°; C4-C6-C7-C8 -89° | 1.1 |
| 3 | C2-C3-C4-Br5 -175°; C3-C4-C6-C7 55°; C4-C6-C7-C8 88° | 1.5 |
| 4 | C2-C3-C4-Br5 67°; C3-C4-C6-C7 -63°; C4-C6-C7-C8 -75° | 2.2 |
| 5 | C2-C3-C4-Br5 -173°; C3-C4-C6-C7 -174°; C4-C6-C7-C8 -105° | 2.5 |